Electron affinities of radicals, calculated (isolated molecules, 298.15 K, from a machine-learned potential, ±0.02 eV)

| radical | anion | electron affinity (eV) |
| --- | --- | --- |
| N#Cc1ncc(C[O])cn1 | N#Cc1ncc(C[O-])cn1 | 3.006 |